Calculated enthalpies of isomers (gas phase, 298.15 K, ±1.1 kJ/mol)

C12H14F2N2OS2:

isomer	enthalpy above the lowest of these (kJ/mol)
C#C[C@]1(C(F)(F)/N=N/[C@@H]2CS[C@H]3SCCC[C@H]32)CO1	0
C#C[C@]1(C(F)(F)/N=N/[C@H]2CS[C@H]3SCCC[C@@H]32)CO1	4
C#C[C@]1(C(F)(F)/N=N/[C@@H]2CS[C@@H]3SCCC[C@H]32)CO1	5
C#C[C@]1(C(F)(F)/N=N/[C@@H]2CS[C@H]3SCCC[C@@H]32)CO1	6

C14H17N:

isomer	enthalpy above the lowest of these (kJ/mol)
CC#C/C=C/N(C)CCc1ccccc1	0
CC#C/C=C\N(C)CCc1ccccc1	2